Effects of one substituent (computed, isolated molecules, 298.15 K, from a machine-learned potential, ±0.5 kcal/mol)

Addition of methanol to the carbonyl group with CO:

| substituent | molecule | product | reaction enthalpy (kcal/mol) |
| --- | --- | --- | --- |
| carboxymethyl | CC(C)(C)CC(=O)CC(=O)O | COC(O)(CC(=O)O)CC(C)(C)C | -6.6 |
| vinyl | C=CC(=O)CC(C)(C)C | C=CC(O)(CC(C)(C)C)OC | -4.5 |
| phenyl | CC(C)(C)CC(=O)c1ccccc1 | COC(O)(CC(C)(C)C)c1ccccc1 | -5.3 |
| H | CC(C)(C)CC=O | COC(O)CC(C)(C)C | -10.7 |
| aminomethyl | CC(C)(C)CC(=O)CN | COC(O)(CN)CC(C)(C)C | -5.6 |
| carboxy | CC(C)(C)CC(=O)C(=O)O | COC(O)(CC(C)(C)C)C(=O)O | -8.1 |
| fluoromethyl | CC(C)(C)CC(=O)CF | COC(O)(CF)CC(C)(C)C | -6.4 |

Bond dissociation enthalpy:

| substituent | molecule | product | bond dissociation enthalpy (kcal/mol) |
| --- | --- | --- | --- |
| carboxy | O=C(O)CNC(=O)CN[N+](=O)[O-] | O=C(O)C[N]C(=O)CN[N+](=O)[O-] + [H] | 111.7 |
| amino | NCNC(=O)CN[N+](=O)[O-] | NC[N]C(=O)CN[N+](=O)[O-] + [H] | 108.1 |
| formyl | O=CCNC(=O)CN[N+](=O)[O-] | O=CC[N]C(=O)CN[N+](=O)[O-] + [H] | 110.7 |
| methoxycarbonyl | COC(=O)CNC(=O)CN[N+](=O)[O-] | COC(=O)C[N]C(=O)CN[N+](=O)[O-] + [H] | 109.4 |
| bromo | O=C(CN[N+](=O)[O-])NCBr | O=C(CN[N+](=O)[O-])[N]CBr + [H] | 108.1 |
| methoxy | COCNC(=O)CN[N+](=O)[O-] | COC[N]C(=O)CN[N+](=O)[O-] + [H] | 110.9 |
| H | CNC(=O)CN[N+](=O)[O-] | C[N]C(=O)CN[N+](=O)[O-] + [H] | 107.5 |
| methylsulfonyl | CS(=O)(=O)CNC(=O)CN[N+](=O)[O-] | CS(=O)(=O)C[N]C(=O)CN[N+](=O)[O-] + [H] | 112.1 |

| substituent | molecule | product | bond dissociation enthalpy (kcal/mol) |
| --- | --- | --- | --- |
| fluoro | NC(CO)C(=O)NCF | [NH]C(=O)C(N)CO + [CH2]F | 104.1 |
| mercapto | NC(CO)C(=O)NCS | [NH]C(=O)C(N)CO + [CH2]S | 93.5 |
| hydroxymethyl | NC(CO)C(=O)NCCO | [NH]C(=O)C(N)CO + [CH2]CO | 99.9 |
| ethyl | CCCNC(=O)C(N)CO | [CH2]CC + [NH]C(=O)C(N)CO | 99.6 |
| ethynyl | C#CCNC(=O)C(N)CO | C#C[CH2] + [NH]C(=O)C(N)CO | 85.5 |
| vinyl | C=CCNC(=O)C(N)CO | [CH2]C=C + [NH]C(=O)C(N)CO | 84.4 |
| aminomethyl | NCCNC(=O)C(N)CO | [CH2]CN + [NH]C(=O)C(N)CO | 101.3 |
| acetyl | CC(=O)CNC(=O)C(N)CO | [CH2]C(C)=O + [NH]C(=O)C(N)CO | 94.9 |
| isopropyl | CC(C)CNC(=O)C(N)CO | [CH2]C(C)C + [NH]C(=O)C(N)CO | 100.2 |
| nitro | NC(CO)C(=O)NC[N+](=O)[O-] | [NH]C(=O)C(N)CO + [CH2][N+](=O)[O-] | 100.5 |
| benzyl | NC(CO)C(=O)NCCc1ccccc1 | [NH]C(=O)C(N)CO + [CH2]Cc1ccccc1 | 101.3 |
| cyclopropyl | NC(CO)C(=O)NCC1CC1 | [NH]C(=O)C(N)CO + [CH2]C1CC1 | 96.7 |
| hydroxy | NC(CO)C(=O)NCO | [NH]C(=O)C(N)CO + [CH2]O | 100.9 |
| acetamido | CC(=O)NCNC(=O)C(N)CO | [CH2]NC(C)=O + [NH]C(=O)C(N)CO | 96.4 |
| amino | NCNC(=O)C(N)CO | [CH2]N + [NH]C(=O)C(N)CO | 95.5 |
| trifluoromethyl | NC(CO)C(=O)NCC(F)(F)F | [NH]C(=O)C(N)CO + [CH2]C(F)(F)F | 100.5 |
| bromo | NC(CO)C(=O)NCBr | [NH]C(=O)C(N)CO + [CH2]Br | 99.4 |
| cyano | N#CCNC(=O)C(N)CO | [CH2]C#N + [NH]C(=O)C(N)CO | 88.6 |
| H | CNC(=O)C(N)CO | [CH3] + [NH]C(=O)C(N)CO | 98.0 |
| methylsulfonyl | CS(=O)(=O)CNC(=O)C(N)CO | [CH2]S(C)(=O)=O + [NH]C(=O)C(N)CO | 103.4 |